Computed geometry (isolated molecules, Å, at the energy minimum):

**CC(=O)N[C@H]1C[C@H]2[C@@H](NO)C[C@@H](NC(=O)c3cc[nH]n3)CC[C@]21Cl, C15H22ClN5O3**

Rotational constants (GHz): 0.281, 0.127, 0.102

46
CC(=O)N[C@H]1C[C@H]2[C@@H](NO)C[C@@H](NC(=O)c3cc[nH]n3)CC[C@]21Cl
H -1.0387 -0.8996 4.7717
H -1.9338 0.4737 5.4397
N -0.8809 -0.7399 -2.3590
H -2.6914 -6.0414 -2.6904
N 3.2430 1.6991 -1.2674
C -2.3518 -5.0222 -2.6518
C -0.9987 -1.8158 -1.5570
C -1.8110 -4.2696 -1.6373
N -2.4114 -4.2153 -3.7381
C 1.1383 0.3948 -1.5475
H 1.6952 0.0253 -2.4078
C -0.8649 1.1243 0.4921
H 3.6121 0.8748 -0.7997
H -1.7598 1.2474 1.1029
H -2.7540 -4.4408 -4.6534
H 4.0468 2.1979 -2.9029
O 3.5193 1.4361 -2.6557
C -0.9415 0.0498 5.2941
C -0.1006 1.0530 4.5431
H 2.0729 2.9875 0.5819
N -1.9458 -2.9846 -3.5029
H -0.4980 -0.1119 6.2720
H -2.2397 1.0232 -1.1660
H 1.2033 -0.3635 -0.7676
H -1.1897 -0.8730 -3.3079
H -0.2992 -0.0801 2.8531
H -1.1538 2.3877 -1.2134
C 0.1731 2.0980 1.0204
Cl -0.5391 3.7452 1.0665
C 0.8238 1.6286 2.3448
C 1.5787 2.0364 0.3850
H -1.6076 -4.5610 -0.6243
C -1.5774 -3.0113 -2.2227
O 0.3592 2.0432 5.0793
H 1.1555 2.4814 2.9311
H 1.7722 0.0055 1.2313
C -0.3188 0.5569 -1.9790
H -0.3204 1.1299 -2.9079
C 1.7866 1.6968 -1.0828
C -1.2079 1.3221 -0.9827
N 0.0830 0.7739 3.2186
C 1.9768 1.0414 1.5032
O -0.6749 -1.8567 -0.3752
H 2.9782 1.1232 1.9177
H 1.4111 2.5290 -1.6857
H -0.5182 0.1008 0.6379

**CC(=O)N[C@H]1C[C@@H]2[C@H](NO)C[C@H](NC(=O)c3cc[nH]n3)CC[C@]12Cl, C15H22ClN5O3**

Rotational constants (GHz): 0.297, 0.118, 0.099

46
CC(=O)N[C@H]1C[C@@H]2[C@H](NO)C[C@H](NC(=O)c3cc[nH]n3)CC[C@]12Cl
O 3.2597 -1.4588 1.5163
H -1.6397 3.8049 -4.4549
H 0.8673 -1.9187 1.0173
C 0.9424 -0.5685 -0.6374
Cl -1.8237 -1.8875 -3.3788
C 3.5047 0.5295 2.7683
H -1.1672 0.9144 -1.1049
C 2.7437 -0.4316 1.9320
H 5.9502 1.8927 4.4419
H -1.1762 0.3569 0.9704
H 3.7478 3.1416 4.3339
H 0.3446 -2.4724 -1.4809
C -1.8004 -1.6992 0.6757
C -1.1015 2.1736 -3.2107
H -0.2526 2.8836 -5.0178
H -3.6484 -2.3931 1.0956
C -1.2417 2.7995 -4.5751
C 0.2092 -1.4063 -1.6826
C -1.8007 0.3368 -1.7719
C -0.8424 -0.6519 1.2296
O -2.6327 -2.4179 2.7442
C -2.3174 -1.4953 -0.7433
H -3.3859 0.4206 -0.1826
H -2.8870 -2.3831 -1.0172
C 4.8421 0.4023 3.1878
N 3.9274 2.2542 3.9027
H 0.6741 -1.2147 -2.6505
H 1.1594 0.8235 2.0130
H -1.2930 -2.6720 0.7139
H -3.8920 -0.3171 -1.7190
N -1.9131 1.1021 -2.9712
C 0.6094 -0.8749 0.8208
N -2.9955 -1.7450 1.5262
H -2.4144 0.6973 -3.7426
O -0.3316 2.6136 -2.3749
H 2.0096 -0.7573 -0.7585
H -0.8858 -0.7338 2.3160
H -1.8918 2.2349 -5.2395
H 5.5123 -0.4085 2.9732
C -3.0566 -0.1623 -1.0389
C -1.2740 -1.1236 -1.8323
N 1.4622 -0.0806 1.6880
H 0.7910 0.4964 -0.8305
N 2.9525 1.6601 3.2063
H -2.9232 -1.8049 3.4225
C 5.0787 1.5401 3.9207

**C[C@H]1CCC[C@]2(OCCc3nnc(F)o3)CC[C@H]2C1, C14H21FN2O2**

Rotational constants (GHz): 0.552, 0.318, 0.252

40
C[C@H]1CCC[C@]2(OCCc3nnc(F)o3)CC[C@H]2C1
H -1.1511 1.9642 -2.4257
C -1.1427 0.9770 2.7946
C -0.1667 -0.3972 1.4564
H 2.3054 -0.9082 1.4631
C -1.7262 1.2902 0.2052
C 3.0771 0.6204 0.1646
H 0.7378 -0.0869 3.5158
C -1.4864 0.4028 1.4031
H 2.4234 0.6947 2.2104
C -1.0293 -1.8176 -0.4777
H -0.7336 -1.0748 3.4496
C 2.2113 -0.4920 -3.0484
C 2.1655 0.1613 1.2912
O 2.4315 0.5274 -2.2110
H -2.4021 0.9671 -3.1697
C -0.9871 -0.5855 -1.3947
C -2.1150 1.4809 -2.2522
C -2.0152 0.5110 -1.0804
C -0.1604 -1.7603 0.7877
C -0.2062 -0.2368 2.9959
H -0.5807 1.9056 2.7082
N 2.3921 -1.6618 -2.5720
H -2.9863 0.0156 -0.9611
H -0.7204 -2.6937 -1.0494
H -1.1784 -0.9210 -2.4170
H -1.9581 1.1091 3.5018
H -2.0707 -1.9945 -0.1951
H -2.8489 2.2633 -2.0565
F 1.8387 -0.1737 -4.2477
H -0.5190 -2.5106 1.4958
C 2.7898 -0.1482 -1.0731
H -2.3062 -0.3133 1.5150
N 2.7829 -1.4241 -1.2388
O 0.8448 0.4519 0.8935
H 4.1201 0.4818 0.4491
H 0.8632 -2.0376 0.5312
H -0.8483 1.9224 0.0535
H 0.0118 -0.1439 -1.3902
H 2.9120 1.6774 -0.0347
H -2.5685 1.9576 0.4100